**Conformers (computed, isolated molecules, atoms numbered as in the SMILES, hydrogens last, machine-learned potential, ±0.4 kJ/mol)**

**COc1ccc(NC(=S)Nc2ccco2)cc1**

conformer: shape | energy above the lowest (kJ/mol)
1: C1-O2-C3-C4 -179°; C5-C6-N7-C8 116°; C6-N7-C8-S9 176°; N7-C8-N10-C11 178°; C8-N10-C11-C12 3° | 0.0
2: C1-O2-C3-C4 -1°; C5-C6-N7-C8 118°; C6-N7-C8-S9 176°; N7-C8-N10-C11 179°; C8-N10-C11-C12 -1° | 0.1
3: C1-O2-C3-C4 -180°; C5-C6-N7-C8 131°; C6-N7-C8-S9 2°; N7-C8-N10-C11 4°; C8-N10-C11-C12 -53° | 3.0
4: C1-O2-C3-C4 -1°; C5-C6-N7-C8 128°; C6-N7-C8-S9 2°; N7-C8-N10-C11 1°; C8-N10-C11-C12 -47° | 3.5
5: C1-O2-C3-C4 179°; C5-C6-N7-C8 -174°; C6-N7-C8-S9 -1°; N7-C8-N10-C11 0°; C8-N10-C11-C12 178° | 8.4

**CP(C)NC(=S)NB(O)O**

1: C1-P2-N4-C5 128°; P2-N4-C5-S6 -179°; N4-C5-N7-B8 180°; C5-N7-B8-O9 -180°; N7-B8-O9-H19 -180° | 0.0
2: C1-P2-N4-C5 129°; P2-N4-C5-S6 -179°; N4-C5-N7-B8 -179°; C5-N7-B8-O9 180°; N7-B8-O9-H19 0° | 19.3
3: C1-P2-N4-C5 176°; P2-N4-C5-S6 6°; N4-C5-N7-B8 1°; C5-N7-B8-O9 -180°; N7-B8-O9-H19 -1°; hydrogen bond N4-H···O10 1.94 Å | 25.8

**CP(C)NC(=S)NC(C)(C)C**

1: C1-P2-N4-C5 135°; P2-N4-C5-S6 175°; N4-C5-N7-C8 179°; C5-N7-C8-C9 -62° | 0.0
2: C1-P2-N4-C5 -176°; P2-N4-C5-S6 -6°; N4-C5-N7-C8 -13°; C5-N7-C8-C9 -171° | 16.5
3: C1-P2-N4-C5 86°; P2-N4-C5-S6 -7°; N4-C5-N7-C8 177°; C5-N7-C8-C9 63° | 16.6
4: C1-P2-N4-C5 -53°; P2-N4-C5-S6 180°; N4-C5-N7-C8 -180°; C5-N7-C8-C9 179° | 16.8
5: C1-P2-N4-C5 52°; P2-N4-C5-S6 0°; N4-C5-N7-C8 0°; C5-N7-C8-C9 -180° | 19.1

**CP(C)NC(=S)NC(F)(F)F**

1: C1-P2-N4-C5 174°; P2-N4-C5-S6 8°; N4-C5-N7-C8 28°; C5-N7-C8-F9 172° | 0.0
2: C1-P2-N4-C5 177°; P2-N4-C5-S6 4°; N4-C5-N7-C8 -26°; C5-N7-C8-F9 -53° | 1.6
3: C1-P2-N4-C5 126°; P2-N4-C5-S6 -178°; N4-C5-N7-C8 -179°; C5-N7-C8-F9 179° | 1.6
4: C1-P2-N4-C5 55°; P2-N4-C5-S6 -6°; N4-C5-N7-C8 -30°; C5-N7-C8-F9 70° | 5.3
5: C1-P2-N4-C5 -117°; P2-N4-C5-S6 139°; N4-C5-N7-C8 -58°; C5-N7-C8-F9 75° | 19.0

**CP(C)NC(=S)N[SiH3]**

1: C1-P2-N4-C5 128°; P2-N4-C5-S6 -180°; N4-C5-N7-Si8 -180° | 0.0
2: C1-P2-N4-C5 175°; P2-N4-C5-S6 4°; N4-C5-N7-Si8 -179° | 14.7
3: C1-P2-N4-C5 -52°; P2-N4-C5-S6 1°; N4-C5-N7-Si8 180° | 15.7
4: C1-P2-N4-C5 53°; P2-N4-C5-S6 180°; N4-C5-N7-Si8 -180° | 17.6

**CP(C)NC(=S)Nc1ccc(C(F)(F)F)cc1**

1: C1-P2-N4-C5 -126°; P2-N4-C5-S6 -178°; N4-C5-N7-C8 -178°; C5-N7-C8-C9 163°; C10-C11-C12-F13 49° | 0.0
2: C1-P2-N4-C5 130°; P2-N4-C5-S6 -179°; N4-C5-N7-C8 -180°; C5-N7-C8-C9 -7°; C10-C11-C12-F13 147° | 0.0
3: C1-P2-N4-C5 -175°; P2-N4-C5-S6 -5°; N4-C5-N7-C8 -9°; C5-N7-C8-C9 143°; C10-C11-C12-F13 41° | 6.0
4: C1-P2-N4-C5 175°; P2-N4-C5-S6 5°; N4-C5-N7-C8 9°; C5-N7-C8-C9 40°; C10-C11-C12-F13 80° | 6.1